Calculated enthalpies of homolysis (isolated molecules, 298.15 K, ±0.02 eV):

CN1CCC(N)CC1

| bond | radicals formed | enthalpy of homolysis (eV) |
| --- | --- | --- |
| C-N | [CH3] + NC1CC[N]CC1 | 3.508 |
| C-N | CN1CC[CH]CC1 + [NH2] | 3.761 |
| C-H | CN1[CH]CC(N)CC1 + [H] | 3.986 |
| C-H | [CH2]N1CCC(N)CC1 + [H] | 4.016 |
| C-H | CN1CC[C](N)CC1 + [H] | 4.020 |
| N-H | CN1CCC([NH])CC1 + [H] | 4.366 |
| C-H | CN1C[CH]C(N)CC1 + [H] | 4.376 |

CN1CCC(S)CC1

| bond | radicals formed | enthalpy of homolysis (eV) |
| --- | --- | --- |
| C-S | CN1CC[CH]CC1 + [SH] | 3.261 |
| C-N | [CH3] + SC1CC[N]CC1 | 3.515 |
| S-H | CN1CCC([S])CC1 + [H] | 3.804 |
| C-H | CN1[CH]CC(S)CC1 + [H] | 3.997 |
| C-H | [CH2]N1CCC(S)CC1 + [H] | 4.028 |
| C-H | CN1CC[C](S)CC1 + [H] | 4.056 |
| C-H | CN1C[CH]C(S)CC1 + [H] | 4.373 |

COC1CCN(F)CC1

| bond | radicals formed | enthalpy of homolysis (eV) |
| --- | --- | --- |
| F-N | COC1CC[N]CC1 + [F] | 3.119 |
| C-O | [CH3] + [O]C1CCN(F)CC1 | 3.644 |
| C-O | C[O] + FN1CC[CH]CC1 | 3.741 |
| C-H | CO[C]1CCN(F)CC1 + [H] | 4.125 |
| C-H | [CH2]OC1CCN(F)CC1 + [H] | 4.139 |
| C-H | COC1C[CH]N(F)CC1 + [H] | 4.171 |
| C-H | COC1[CH]CN(F)CC1 + [H] | 4.368 |

COC1CCN(O)CC1

| bond | radicals formed | enthalpy of homolysis (eV) |
| --- | --- | --- |
| N-O | COC1CC[N]CC1 + [OH] | 2.743 |
| O-H | COC1CCN([O])CC1 + [H] | 3.236 |
| C-O | [CH3] + [O]C1CCN(O)CC1 | 3.636 |
| C-O | C[O] + ON1CC[CH]CC1 | 3.752 |
| C-H | COC1C[CH]N(O)CC1 + [H] | 4.120 |
| C-H | CO[C]1CCN(O)CC1 + [H] | 4.129 |
| C-H | [CH2]OC1CCN(O)CC1 + [H] | 4.135 |
| C-H | COC1[CH]CN(O)CC1 + [H] | 4.368 |

COC1CCNCC1

| bond | radicals formed | enthalpy of homolysis (eV) |
| --- | --- | --- |
| C-O | [CH3] + [O]C1CCNCC1 | 3.606 |
| C-O | C[O] + [CH]1CCNCC1 | 3.735 |
| C-H | COC1C[CH]NCC1 + [H] | 3.968 |
| C-H | CO[C]1CCNCC1 + [H] | 4.104 |
| N-H | COC1CC[N]CC1 + [H] | 4.108 |
| C-H | [CH2]OC1CCNCC1 + [H] | 4.126 |
| C-H | COC1[CH]CNCC1 + [H] | 4.360 |

CON1CCC(S)CC1

| bond | radicals formed | enthalpy of homolysis (eV) |
| --- | --- | --- |
| C-O | [CH3] + [O]N1CCC(S)CC1 | 2.371 |
| N-O | C[O] + SC1CC[N]CC1 | 2.424 |
| C-S | CON1CC[CH]CC1 + [SH] | 3.251 |
| S-H | CON1CCC([S])CC1 + [H] | 3.813 |
| C-H | CON1CC[C](S)CC1 + [H] | 4.057 |
| C-H | CON1[CH]CC(S)CC1 + [H] | 4.120 |
| C-H | [CH2]ON1CCC(S)CC1 + [H] | 4.187 |
| C-H | CON1C[CH]C(S)CC1 + [H] | 4.370 |

CSC1CCN(N)CC1

| bond | radicals formed | enthalpy of homolysis (eV) |
| --- | --- | --- |
| N-N | CSC1CC[N]CC1 + [NH2] | 2.795 |
| C-S | C[S] + NN1CC[CH]CC1 | 3.154 |
| C-S | [CH3] + NN1CCC([S])CC1 | 3.192 |
| N-H | CSC1CCN([NH])CC1 + [H] | 3.537 |
| C-H | CS[C]1CCN(N)CC1 + [H] | 4.016 |
| C-H | CSC1C[CH]N(N)CC1 + [H] | 4.020 |
| C-H | [CH2]SC1CCN(N)CC1 + [H] | 4.051 |
| C-H | CSC1[CH]CN(N)CC1 + [H] | 4.375 |

CSC1CCN(O)CC1

| bond | radicals formed | enthalpy of homolysis (eV) |
| --- | --- | --- |
| N-O | CSC1CC[N]CC1 + [OH] | 2.724 |
| C-S | C[S] + ON1CC[CH]CC1 | 3.115 |
| C-S | [CH3] + ON1CCC([S])CC1 | 3.169 |
| O-H | CSC1CCN([O])CC1 + [H] | 3.222 |
| C-H | CS[C]1CCN(O)CC1 + [H] | 3.982 |
| C-H | [CH2]SC1CCN(O)CC1 + [H] | 4.014 |
| C-H | CSC1C[CH]N(O)CC1 + [H] | 4.090 |
| C-H | CSC1[CH]CN(O)CC1 + [H] | 4.297 |